Computed conformers (isolated molecules, atoms numbered as in the SMILES, hydrogens last, ±0.4 kJ/mol)

FCC=C=CCc1ccc(Cl)cc1

conformer,shape,relative energy (kJ/mol)
1,F1-C2-C3-C4 -117°; C4-C5-C6-C7 -113°; C5-C6-C7-C8 74°,0.00
2,F1-C2-C3-C4 116°; C4-C5-C6-C7 117°; C5-C6-C7-C8 -73°,0.02
3,F1-C2-C3-C4 -119°; C4-C5-C6-C7 115°; C5-C6-C7-C8 92°,1.09

FCCC=C=COc1ccccc1

conformer,shape,relative energy (kJ/mol)
1,F1-C2-C3-C4 64°; C2-C3-C4-C5 116°; C5-C6-O7-C8 7°; C6-O7-C8-C9 83°,0.00
2,F1-C2-C3-C4 178°; C2-C3-C4-C5 105°; C5-C6-O7-C8 5°; C6-O7-C8-C9 92°,0.22
3,F1-C2-C3-C4 177°; C2-C3-C4-C5 102°; C5-C6-O7-C8 4°; C6-O7-C8-C9 -85°,0.27
4,F1-C2-C3-C4 180°; C2-C3-C4-C5 0°; C5-C6-O7-C8 -144°; C6-O7-C8-C9 25°,2.84
5,F1-C2-C3-C4 -62°; C2-C3-C4-C5 -121°; C5-C6-O7-C8 -5°; C6-O7-C8-C9 117°,3.13

FCCC=C=Cc1ccc(C(F)(F)F)cc1

conformer,shape,relative energy (kJ/mol)
1,F1-C2-C3-C4 61°; C2-C3-C4-C5 120°; C5-C6-C7-C8 -3°; C9-C10-C11-F12 42°,0.00
2,F1-C2-C3-C4 -67°; C2-C3-C4-C5 -11°; C5-C6-C7-C8 169°; C9-C10-C11-F12 -34°,0.07
3,F1-C2-C3-C4 61°; C2-C3-C4-C5 117°; C5-C6-C7-C8 176°; C9-C10-C11-F12 90°,0.10
4,F1-C2-C3-C4 -62°; C2-C3-C4-C5 -118°; C5-C6-C7-C8 179°; C9-C10-C11-F12 -151°,0.21
5,F1-C2-C3-C4 175°; C2-C3-C4-C5 111°; C5-C6-C7-C8 -1°; C9-C10-C11-F12 28°,1.78

FCCC=C=Cc1ccccc1

conformer,shape,relative energy (kJ/mol)
1,F1-C2-C3-C4 60°; C2-C3-C4-C5 113°; C5-C6-C7-C8 175°,0.00
2,F1-C2-C3-C4 -63°; C2-C3-C4-C5 -119°; C5-C6-C7-C8 0°,0.08
3,F1-C2-C3-C4 -180°; C2-C3-C4-C5 -5°; C5-C6-C7-C8 -1°,0.11
4,F1-C2-C3-C4 176°; C2-C3-C4-C5 110°; C5-C6-C7-C8 -2°,1.04
5,F1-C2-C3-C4 -65°; C2-C3-C4-C5 121°; C5-C6-C7-C8 -1°,2.53

Fc1ccc(C=C=CCOc2ccccc2)cc1

conformer,shape,relative energy (kJ/mol)
1,C4-C5-C6-C7 -172°; C7-C8-C9-O10 -120°; C8-C9-O10-C11 74°; C9-O10-C11-C12 9°,0.00
2,C4-C5-C6-C7 7°; C7-C8-C9-O10 -122°; C8-C9-O10-C11 75°; C9-O10-C11-C12 -174°,0.01
3,C4-C5-C6-C7 10°; C7-C8-C9-O10 22°; C8-C9-O10-C11 69°; C9-O10-C11-C12 -167°,3.41
4,C4-C5-C6-C7 0°; C7-C8-C9-O10 -126°; C8-C9-O10-C11 -176°; C9-O10-C11-C12 176°,7.84
5,C4-C5-C6-C7 -177°; C7-C8-C9-O10 129°; C8-C9-O10-C11 177°; C9-O10-C11-C12 3°,7.94

Fc1ccc(C=C=CCS)cc1

conformer,shape,relative energy (kJ/mol)
1,C4-C5-C6-C7 176°; C7-C8-C9-S10 117°; C8-C9-S10-H19 -61°,0.00
2,C4-C5-C6-C7 0°; C7-C8-C9-S10 -117°; C8-C9-S10-H19 60°,0.37
3,C4-C5-C6-C7 -178°; C7-C8-C9-S10 112°; C8-C9-S10-H19 167°,4.14
4,C4-C5-C6-C7 180°; C7-C8-C9-S10 112°; C8-C9-S10-H19 64°,4.49